Star of single atoms of H, H20, computed:

Start (Å):
H -0.37 3.06 -0.01
H -0.74 1.81 -0.06
H -1.20 0.84 0.10
H -1.61 -0.40 0.14
H -1.95 -1.63 -0.07
H -2.38 -2.86 -0.01
H -1.13 -2.51 -0.13
H 0.01 -1.75 0.05
H 0.91 -1.04 -0.05
H 2.01 -0.29 0.01
H 2.99 0.42 0.09
H 4.07 1.21 -0.02
H 1.96 1.48 -0.03
H 0.71 1.49 -0.00
H -1.89 1.34 -0.07
H -3.21 1.46 0.05
H -2.95 0.56 -0.01
H 1.19 -2.58 -0.07
H 2.22 -3.29 0.07
H 2.07 -1.62 0.08

Relaxed: 10 H2 (hydrogen)
Energy released: 466 kcal/mol, ±2%

Tree of single atoms of Ca and F, Ca8F4:

Start (Å):
Ca (-0.06, -0.03, 0.08); Ca (0.05, 2.44, -0.09); Ca (0.09, 4.83, -0.02); Ca (-0.05, 7.20, -0.01); Ca (-0.01, 9.59, 0.00); Ca (-0.03, 12.18, 0.02); F (-5.09, 5.20, -0.05); F (-2.61, 4.13, -0.05); F (2.57, 4.34, -0.05); F (5.28, 5.04, -0.09); Ca (-3.42, 9.59, -0.01); Ca (3.61, 9.53, 0.00)

Relaxed: Ca8F4
Energy released: 25.8 eV, ±2%

Relaxed positions (Å):
Ca -0.02 -3.78 0.12
Ca 0.13 0.04 -0.12
Ca 0.08 3.42 -0.05
Ca -0.11 7.21 -0.02
Ca 0.08 11.24 -0.00
Ca -0.00 15.22 0.02
F -5.36 9.57 -0.02
F -1.22 1.72 -0.09
F 1.43 1.76 -0.08
F 5.35 9.03 -0.01
Ca -3.39 9.47 -0.01
Ca 3.38 9.16 -0.01